**Computed conformers (isolated molecules, atoms numbered as in the SMILES, hydrogens last, from a machine-learned potential, ±0.004 eV)**

**C#C[C@@]1(/C=N/O)CCc2nccc(N)c2C[C@](O)(NN)N1**

| conformer | shape | relative energy (eV) |
| --- | --- | --- |
| 1 | C2-C3-C4-N5 127°; C4-N5-O6-H24 179°; C12-C13-N14-H31 -149°; C16-C17-O18-H35 162°; C16-C17-N19-N20 64°; hydrogen bond N20-H···O18 2.08 Å | 0.000 |
| 2 | C2-C3-C4-N5 9°; C4-N5-O6-H24 178°; C12-C13-N14-H31 -130°; C16-C17-O18-H35 65°; C16-C17-N19-N20 77° | 0.001 |
| 3 | C2-C3-C4-N5 -2°; C4-N5-O6-H24 -179°; C12-C13-N14-H31 -148°; C16-C17-O18-H35 -161°; C16-C17-N19-N20 172° | 0.014 |
| 4 | C2-C3-C4-N5 -137°; C4-N5-O6-H24 -178°; C12-C13-N14-H31 -15°; C16-C17-O18-H35 -161°; C16-C17-N19-N20 168° | 0.025 |
| 5 | C2-C3-C4-N5 -112°; C4-N5-O6-H24 177°; C12-C13-N14-H31 -151°; C16-C17-O18-H35 167°; C16-C17-N19-N20 56°; hydrogen bond N20-H···O18 2.22 Å | 0.027 |

**C#C[C@@]1(/C=N\O)CCc2nccc(N)c2C[C@@](O)(NN)N1**

| conformer | shape | relative energy (eV) |
| --- | --- | --- |
| 1 | C2-C3-C4-N5 54°; C4-N5-O6-H24 -180°; C12-C13-N14-H31 -13°; C16-C17-O18-H35 158°; C16-C17-N19-N20 -171°; hydrogen bond N14-H···O18 2.09 Å | 0.000 |
| 2 | C2-C3-C4-N5 54°; C4-N5-O6-H24 -179°; C12-C13-N14-H31 -14°; C16-C17-O18-H35 149°; C16-C17-N19-N20 -167°; hydrogen bond N14-H···O18 2.13 Å | 0.168 |
| 3 | C2-C3-C4-N5 -65°; C4-N5-O6-H24 176°; C12-C13-N14-H31 153°; C16-C17-O18-H35 -179°; C16-C17-N19-N20 -53°; hydrogen bond N20-H···O18 2.25 Å; hydrogen bond N21-H···O6 2.18 Å | 0.192 |
| 4 | C2-C3-C4-N5 -53°; C4-N5-O6-H24 29°; C12-C13-N14-H31 -146°; C16-C17-O18-H35 -84°; C16-C17-N19-N20 179°; hydrogen bond N14-H···O18 2.19 Å; hydrogen bond N20-H···O6 2.26 Å | 0.297 |

**C#C[C@@]1(/C=N\O)CCc2nccc(N)c2C[C@](O)(NN)N1**

| conformer | shape | relative energy (eV) |
| --- | --- | --- |
| 1 | C2-C3-C4-N5 56°; C4-N5-O6-H24 -179°; C12-C13-N14-H31 26°; C16-C17-O18-H35 169°; C16-C17-N19-N20 54°; hydrogen bond N20-H···O18 2.26 Å | 0.000 |
| 2 | C2-C3-C4-N5 146°; C4-N5-O6-H24 -177°; C12-C13-N14-H31 14°; C16-C17-O18-H35 -151°; C16-C17-N19-N20 168°; hydrogen bond N14-H···O18 2.14 Å; hydrogen bond N19-H···O6 2.13 Å | 0.069 |
| 3 | C2-C3-C4-N5 58°; C4-N5-O6-H24 -178°; C12-C13-N14-H31 140°; C16-C17-O18-H35 -78°; C16-C17-N19-N20 64° | 0.106 |
| 4 | C2-C3-C4-N5 -179°; C4-N5-O6-H24 179°; C12-C13-N14-H31 153°; C16-C17-O18-H35 143°; C16-C17-N19-N20 69°; hydrogen bond N21-H···O6 2.12 Å | 0.136 |

**C#C[C@@]1(/C=N/O)COCC[C@@]1(C[C@@H]1C[C@@H]1C(N)=O)N(N)C(F)(F)F**

| conformer | shape | relative energy (eV) |
| --- | --- | --- |
| 1 | C2-C3-C4-N5 -6°; C4-N5-O6-H27 -180°; C10-C11-C12-C13 68°; C11-C12-C13-C14 -81°; C14-C15-C16-N17 164°; C2 on C3 equatorial; C4 on C3 axial; C12 on C11 equatorial; N19 on C11 axial | 0.000 |
| 2 | C2-C3-C4-N5 -40°; C4-N5-O6-H27 -177°; C10-C11-C12-C13 -176°; C11-C12-C13-C14 -103°; C14-C15-C16-N17 162°; C2 on C3 equatorial; C4 on C3 axial; C12 on C11 equatorial; N19 on C11 axial | 0.023 |
| 3 | C2-C3-C4-N5 -48°; C4-N5-O6-H27 177°; C10-C11-C12-C13 -175°; C11-C12-C13-C14 -105°; C14-C15-C16-N17 14°; C2 on C3 equatorial; C4 on C3 axial; C12 on C11 equatorial; N19 on C11 axial | 0.131 |
| 4 | C2-C3-C4-N5 -15°; C4-N5-O6-H27 -179°; C10-C11-C12-C13 -39°; C11-C12-C13-C14 159°; C14-C15-C16-N17 157°; C2 on C3 equatorial; C4 on C3 axial; C12 on C11 equatorial; N19 on C11 axial | 0.157 |
| 5 | C2-C3-C4-N5 109°; C4-N5-O6-H27 -179°; C10-C11-C12-C13 59°; C11-C12-C13-C14 -176°; C14-C15-C16-N17 159°; C2 on C3 equatorial; C4 on C3 axial; C12 on C11 equatorial; N19 on C11 axial | 0.206 |

**C#C[C@@]1(/C=N/O)COCC[C@]1(C[C@@H]1C[C@@H]1C(N)=O)N(N)C(F)(F)F**

| conformer | shape | relative energy (eV) |
| --- | --- | --- |
| 1 | C2-C3-C4-N5 -24°; C4-N5-O6-H27 -177°; C10-C11-C12-C13 -63°; C11-C12-C13-C14 171°; C14-C15-C16-N17 162°; C2 on C3 equatorial; C4 on C3 axial; C12 on C11 axial; N19 on C11 equatorial | 0.000 |
| 2 | C2-C3-C4-N5 122°; C4-N5-O6-H27 177°; C10-C11-C12-C13 -67°; C11-C12-C13-C14 -108°; C14-C15-C16-N17 163°; C2 on C3 axial; C4 on C3 equatorial; C12 on C11 equatorial; N19 on C11 axial | 0.118 |
| 3 | C2-C3-C4-N5 -19°; C4-N5-O6-H27 179°; C10-C11-C12-C13 -46°; C11-C12-C13-C14 -65°; C14-C15-C16-N17 7°; C2 on C3 equatorial; C4 on C3 axial; C12 on C11 axial; N19 on C11 equatorial; hydrogen bond N20-H···N5 2.27 Å | 0.179 |

**C#C[C@@]1(/C=N/O)COCC[C@]1(C[C@H]1C[C@@H]1C(N)=O)N(N)C(F)(F)F**

| conformer | shape | relative energy (eV) |
| --- | --- | --- |
| 1 | C2-C3-C4-N5 -155°; C4-N5-O6-H27 179°; C10-C11-C12-C13 -52°; C11-C12-C13-C14 -153°; C14-C15-C16-N17 147°; C2 on C3 equatorial; C4 on C3 axial; C12 on C11 axial; N19 on C11 equatorial | 0.000 |
| 2 | C2-C3-C4-N5 0°; C4-N5-O6-H27 -178°; C10-C11-C12-C13 66°; C11-C12-C13-C14 -161°; C14-C15-C16-N17 142°; C2 on C3 equatorial; C4 on C3 axial; C12 on C11 axial; N19 on C11 equatorial | 0.010 |
| 3 | C2-C3-C4-N5 111°; C4-N5-O6-H27 178°; C10-C11-C12-C13 63°; C11-C12-C13-C14 -151°; C14-C15-C16-N17 149°; C2 on C3 axial; C4 on C3 equatorial; C12 on C11 equatorial; N19 on C11 axial | 0.035 |
| 4 | C2-C3-C4-N5 140°; C4-N5-O6-H27 178°; C10-C11-C12-C13 -55°; C11-C12-C13-C14 109°; C14-C15-C16-N17 148° | 0.079 |
| 5 | C2-C3-C4-N5 3°; C4-N5-O6-H27 179°; C10-C11-C12-C13 56°; C11-C12-C13-C14 -162°; C14-C15-C16-N17 143°; C2 on C3 equatorial; C4 on C3 axial; C12 on C11 axial; N19 on C11 equatorial | 0.082 |